Bond dissociation enthalpies (calculated, isolated molecules, 298.15 K, from a machine-learned potential, ±2 kJ/mol)

CC1CCN(C(N)=O)C1

bond  radicals formed                            bond dissociation enthalpy (kJ/mol)
C-C   methyl radical, [CH3] + NC(=O)N1C[CH]CC1   372.2
C-N   CC1CC[N]C1 + N[C]=O                        373.3
C-N   CC1CCN([C]=O)C1 + amino radical, [NH2]     402.7
C-H   [CH2]C1CCN(C(N)=O)C1 + hydrogen atom, [H]  425.3
C-H   C[C]1CCN(C(N)=O)C1 + hydrogen atom, [H]    405.0
C-H   CC1[CH]CN(C(N)=O)C1 + hydrogen atom, [H]   415.2
C-H   CC1C[CH]N(C(N)=O)C1 + hydrogen atom, [H]   380.9
N-H   CC1CCN(C([NH])=O)C1 + hydrogen atom, [H]   449.0
C-H   CC1[CH]N(C(N)=O)CC1 + hydrogen atom, [H]   385.5

CC1CCN(C)C1

bond  radicals formed                       bond dissociation enthalpy (kJ/mol)
C-C   methyl radical, [CH3] + CN1C[CH]CC1   365.2
C-N   CC1CC[N]C1 + methyl radical, [CH3]    322.7
C-H   [CH2]C1CCN(C)C1 + hydrogen atom, [H]  424.7
C-H   C[C]1CCN(C)C1 + hydrogen atom, [H]    400.9
C-H   CC1[CH]CN(C)C1 + hydrogen atom, [H]   408.9
C-H   CC1C[CH]N(C)C1 + hydrogen atom, [H]   379.2
C-H   [CH2]N1CCC(C)C1 + hydrogen atom, [H]  385.0
C-H   CC1[CH]N(C)CC1 + hydrogen atom, [H]   379.6

CC1CCN(C2CC2)C1

bond  radicals formed                            bond dissociation enthalpy (kJ/mol)
C-C   methyl radical, [CH3] + [CH]1CCN(C2CC2)C1  365.1
C-N   CC1CC[N]C1 + [CH]1CC1                      369.2
C-H   [CH2]C1CCN(C2CC2)C1 + hydrogen atom, [H]   424.9
C-H   C[C]1CCN(C2CC2)C1 + hydrogen atom, [H]     400.1
C-H   CC1[CH]CN(C2CC2)C1 + hydrogen atom, [H]    408.6
C-H   CC1C[CH]N(C2CC2)C1 + hydrogen atom, [H]    380.7
C-H   CC1CCN([C]2CC2)C1 + hydrogen atom, [H]     414.4
C-H   CC1CCN(C2[CH]C2)C1 + hydrogen atom, [H]    457.7
C-H   CC1[CH]N(C2CC2)CC1 + hydrogen atom, [H]    381.0

CC1CCN(C=O)C1

bond  radicals formed                         bond dissociation enthalpy (kJ/mol)
C-C   methyl radical, [CH3] + O=CN1C[CH]CC1   371.5
C-N   CC1CC[N]C1 + formyl radical, [CH]=O     386.1
C-H   [CH2]C1CCN(C=O)C1 + hydrogen atom, [H]  425.2
C-H   C[C]1CCN(C=O)C1 + hydrogen atom, [H]    404.7
C-H   CC1[CH]CN(C=O)C1 + hydrogen atom, [H]   415.4
C-H   CC1C[CH]N(C=O)C1 + hydrogen atom, [H]   382.3
C-H   CC1CCN([C]=O)C1 + hydrogen atom, [H]    392.1
C-H   CC1[CH]N(C=O)CC1 + hydrogen atom, [H]   383.6

CC1CCN(N(C)C)C1

bond  radicals formed                           bond dissociation enthalpy (kJ/mol)
C-C   methyl radical, [CH3] + CN(C)N1C[CH]CC1   365.2
N-N   CC1CC[N]C1 + C[N]C                        225.1
C-N   C[N]N1CCC(C)C1 + methyl radical, [CH3]    257.3
C-H   [CH2]C1CCN(N(C)C)C1 + hydrogen atom, [H]  424.4
C-H   C[C]1CCN(N(C)C)C1 + hydrogen atom, [H]    401.0
C-H   CC1[CH]CN(N(C)C)C1 + hydrogen atom, [H]   408.2
C-H   CC1C[CH]N(N(C)C)C1 + hydrogen atom, [H]   377.5
C-H   [CH2]N(C)N1CCC(C)C1 + hydrogen atom, [H]  387.6
C-H   CC1[CH]N(N(C)C)CC1 + hydrogen atom, [H]   378.1

CC1CCN(N)C1

bond  radicals formed                       bond dissociation enthalpy (kJ/mol)
C-C   methyl radical, [CH3] + NN1C[CH]CC1   365.4
N-N   CC1CC[N]C1 + amino radical, [NH2]     252.4
C-H   [CH2]C1CCN(N)C1 + hydrogen atom, [H]  425.0
C-H   C[C]1CCN(N)C1 + hydrogen atom, [H]    399.9
C-H   CC1[CH]CN(N)C1 + hydrogen atom, [H]   408.9
C-H   CC1C[CH]N(N)C1 + hydrogen atom, [H]   382.8
N-H   CC1CCN([NH])C1 + hydrogen atom, [H]   334.5
C-H   CC1[CH]N(N)CC1 + hydrogen atom, [H]   381.6

CC1CCN(O)C1

bond  radicals formed                       bond dissociation enthalpy (kJ/mol)
C-C   methyl radical, [CH3] + ON1C[CH]CC1   365.1
N-O   CC1CC[N]C1 + hydroxyl radical, [OH]   247.9
C-H   [CH2]C1CCN(O)C1 + hydrogen atom, [H]  422.9
C-H   C[C]1CCN(O)C1 + hydrogen atom, [H]    400.2
C-H   CC1[CH]CN(O)C1 + hydrogen atom, [H]   408.7
C-H   CC1C[CH]N(O)C1 + hydrogen atom, [H]   388.0
O-H   CC1CCN([O])C1 + hydrogen atom, [H]    301.8
C-H   CC1[CH]N(O)CC1 + hydrogen atom, [H]   387.5

CC1CCN([N+](=O)[O-])C1

bond  radicals formed                                  bond dissociation enthalpy (kJ/mol)
C-C   methyl radical, [CH3] + O=[N+]([O-])N1C[CH]CC1   370.9
C-H   [CH2]C1CCN([N+](=O)[O-])C1 + hydrogen atom, [H]  426.4
C-H   C[C]1CCN([N+](=O)[O-])C1 + hydrogen atom, [H]    403.5
C-H   CC1[CH]CN([N+](=O)[O-])C1 + hydrogen atom, [H]   413.8
C-H   CC1C[CH]N([N+](=O)[O-])C1 + hydrogen atom, [H]   385.5
C-H   CC1[CH]N([N+](=O)[O-])CC1 + hydrogen atom, [H]   385.8
N-N   CC1CC[N]C1 + O=[N+][O-]                          198.0